## Enthalpies of homolysis (computed, gas phase, 298.15 K, ±1.9 kJ/mol)

### NC(CF)CCO

bond: radicals formed, enthalpy of homolysis (kJ/mol)
C-N: amino radical ([NH2]) + OCC[CH]CF, 368
C-C: N[CH]CCO + [CH2]F, 365
C-F: [CH2]C(N)CCO + fluorine atom ([F]), 476
C-C: N[CH]CF + [CH2]CO, 353
C-C: [CH2]C(N)CF + [CH2]O, 373
C-O: [CH2]CC(N)CF + hydroxyl radical ([OH]), 403
N-H: [NH]C(CF)CCO + hydrogen atom ([H]), 425
C-H: N[C](CF)CCO + hydrogen atom ([H]), 385
C-H: NC([CH]F)CCO + hydrogen atom ([H]), 420
C-H: NC([CH]CO)CF + hydrogen atom ([H]), 424
C-H: NC(CF)C[CH]O + hydrogen atom ([H]), 388
O-H: NC(CF)CC[O] + hydrogen atom ([H]), 450

### Cc1ccnc(C=O)c1

C-C: methyl radical ([CH3]) + O=Cc1c[c]ccn1, 435
C-C: Cc1c[c]ncc1 + formyl radical ([CH]=O), 394
C-H: [CH2]c1ccnc(C=O)c1 + hydrogen atom ([H]), 381
C-H: Cc1[c]cnc(C=O)c1 + hydrogen atom ([H]), 475
C-H: Cc1c[c]nc(C=O)c1 + hydrogen atom ([H]), 452
C-H: Cc1ccnc([C]=O)c1 + hydrogen atom ([H]), 391
C-H: Cc1[c]c(C=O)ncc1 + hydrogen atom ([H]), 481

### CC(N)C[Si](C)(C)C

C-C: methyl radical ([CH3]) + C[Si](C)(C)C[CH]N, 344
C-N: C[CH]C[Si](C)(C)C + amino radical ([NH2]), 352
C-C: C[CH]N + [CH2][Si](C)(C)C, 335
C-Si: [CH2]C(C)N + C[Si](C)C, 380
C-Si: CC(N)C[Si](C)C + methyl radical ([CH3]), 387
C-H: [CH2]C(N)C[Si](C)(C)C + hydrogen atom ([H]), 426
C-H: C[C](N)C[Si](C)(C)C + hydrogen atom ([H]), 379
N-H: CC([NH])C[Si](C)(C)C + hydrogen atom ([H]), 421
C-H: CC(N)[CH][Si](C)(C)C + hydrogen atom ([H]), 410
C-H: [CH2][Si](C)(C)CC(C)N + hydrogen atom ([H]), 423